## Reaction enthalpies from bond strengths, computed (isolated molecules, 298.15 K, bond dissociation enthalpies in kcal/mol, from a machine-learned potential, ±0.4 kcal/mol)

[SiH3]CC=CS + C → CC=CS + C[SiH3]: ΔH 1.8 kcal/mol
  broken: C-C in [SiH3]CC=CS 99.9, C-H in C 104.7
  formed: C-C in CC=CS 101.3, C-H in C[SiH3] 101.5

C#CC=CC + Br → CC=CBr + C#C: ΔH 12.0 kcal/mol
  broken: C-C in C#CC=CC 139.0, Br-H in Br 87.2
  formed: C-Br in CC=CBr 81.0, C-H in C#C 133.2